Distorted molecules, computed positions (Å), relaxed positions (Å), forces (kJ/mol/Å, ±0.9) and work on the way back, half of force times distance (kJ/mol). Atoms in the order of the SMILES, hydrogens last

**CO/C(CC#N)=N/Cc1ccccc1**

26
positions, relaxed positions, forces, work
C 2.233 -2.951 0.361 2.229 -3.028 0.295 110.5 -280.1 -388.2 23.4
O 2.343 -1.863 -0.585 2.279 -1.902 -0.584 -34.4 -184.0 89.8 4.7
C 1.647 -0.848 -0.154 1.641 -0.806 -0.143 -68.0 262.0 64.8 6.1
C 1.822 0.280 -1.164 1.779 0.318 -1.150 -378.9 350.5 578.3 18.9
C 2.749 1.319 -0.675 2.713 1.345 -0.689 -80.7 -75.7 -36.0 0.7
N 3.428 2.166 -0.299 3.441 2.162 -0.315 50.3 50.0 25.8 0.0
N 1.043 -0.806 0.977 1.022 -0.789 0.959 -48.7 -14.9 -87.1 1.2
C 0.282 0.411 1.336 0.349 0.447 1.349 268.0 215.7 4.1 12.9
C -1.014 0.669 0.650 -0.963 0.654 0.626 -96.2 -119.7 -98.0 -0.4
C -1.426 1.957 0.189 -1.358 1.934 0.243 377.5 -179.5 282.1 22.5
C -2.570 2.159 -0.426 -2.576 2.139 -0.399 -406.2 -97.2 -222.8 -0.8
C -3.432 1.055 -0.736 -3.409 1.060 -0.671 338.1 -171.3 261.0 11.9
C -3.015 -0.281 -0.252 -3.017 -0.223 -0.298 -211.3 255.8 -157.4 11.2
C -1.832 -0.479 0.406 -1.803 -0.424 0.347 -22.5 455.8 -90.7 14.9
H 2.802 -3.783 -0.173 2.792 -3.809 -0.205 -56.7 95.9 71.6 -2.1
H 1.250 -3.355 0.515 1.199 -3.335 0.458 -55.4 56.2 11.3 1.7
H 2.743 -2.729 1.211 2.676 -2.778 1.254 100.3 74.7 247.8 0.1
H 0.796 0.785 -1.326 0.807 0.782 -1.316 146.7 -63.0 23.3 1.0
H 2.122 -0.059 -1.999 2.139 -0.091 -2.092 215.7 -246.1 -579.8 32.7
H 0.157 0.420 2.422 0.159 0.378 2.419 -10.4 -31.4 -12.4 0.7
H 0.997 1.326 1.163 0.985 1.323 1.201 -125.0 -127.4 25.5 1.4
H -0.769 2.767 0.477 -0.708 2.776 0.449 0.1 19.2 -24.3 0.4
H -2.851 3.150 -0.716 -2.868 3.138 -0.692 -18.4 33.8 -17.1 -0.3
H -4.366 1.135 -1.173 -4.352 1.216 -1.172 -145.9 39.0 -87.9 0.5
H -3.736 -1.072 -0.444 -3.660 -1.066 -0.508 36.0 -9.6 4.9 1.2
H -1.537 -1.408 0.628 -1.497 -1.422 0.632 115.6 -308.7 111.0 4.7

Sum of the work: 169.3 kJ/mol. Energy above the relaxed shape: 163.8 kJ/mol

**COC(=O)[C@H]1C(=O)N[C@@H]1C#N**

17
positions, relaxed positions, forces, work
C 3.057 0.992 -0.454 2.943 0.982 -0.428 -536.3 50.3 -106.9 28.9
O 1.886 0.166 -0.049 1.931 0.039 -0.036 1044.4 -454.3 320.0 54.4
C 0.774 0.316 -0.387 0.692 0.387 -0.369 -866.8 250.9 -51.2 44.0
O 0.420 1.305 -0.953 0.396 1.375 -0.993 -139.9 243.9 -261.8 15.5
C -0.293 -0.548 0.257 -0.303 -0.594 0.185 228.3 -128.4 -85.9 4.9
C -0.949 -0.082 1.668 -0.895 -0.150 1.555 -115.3 -283.8 -1214.9 75.2
O -0.454 0.019 2.625 -0.449 0.077 2.639 458.0 200.7 1233.4 15.6
N -2.096 -0.093 1.020 -2.152 -0.094 1.017 -414.8 73.8 236.8 11.2
C -1.697 -0.404 -0.246 -1.748 -0.426 -0.345 -141.2 -157.3 -476.0 28.9
C -2.426 -1.672 -0.987 -2.364 -1.636 -0.888 537.9 1063.7 580.1 64.5
N -2.795 -2.623 -1.352 -2.848 -2.593 -1.320 -379.7 -903.2 -383.0 -9.6
H 2.746 1.835 0.070 2.749 1.945 0.035 77.5 202.1 57.7 10.2
H 2.967 1.128 -1.506 2.950 1.092 -1.508 25.4 21.8 -67.2 -0.5
H 3.856 0.494 -0.142 3.877 0.564 -0.075 309.7 -180.7 131.2 1.3
H 0.166 -1.543 0.241 0.081 -1.609 0.193 -77.5 -20.0 46.3 2.8
H -3.009 0.121 1.352 -3.024 0.243 1.390 -64.0 17.2 22.3 2.0
H -1.894 0.389 -0.975 -1.836 0.398 -1.052 54.3 3.1 19.3 0.8

Sum of the work: 350.2 kJ/mol. Energy above the relaxed shape: 344.5 kJ/mol

**ClC/C=C(\C1CCC1)C1CC1**

26
positions, relaxed positions, forces, work
Cl 2.395 -1.322 2.490 2.406 -1.313 2.555 53.3 -36.8 21.8 0.8
C 0.883 -0.410 2.629 0.912 -0.302 2.677 40.5 284.3 192.1 20.5
C -0.139 -0.943 1.733 -0.132 -0.804 1.747 423.1 1124.9 -622.4 75.3
C -0.509 -0.116 0.578 -0.472 -0.210 0.594 131.0 -286.8 488.7 19.8
C 0.202 1.153 0.161 0.182 1.065 0.133 -342.5 -121.0 404.1 3.1
C -0.269 1.849 -1.020 -0.304 1.810 -1.134 -639.1 76.2 -377.2 31.2
C 1.075 2.215 -1.378 1.168 2.193 -1.404 461.7 -36.9 -256.7 25.2
C 1.479 1.022 -0.411 1.582 0.992 -0.531 553.7 -197.6 -392.3 55.0
C -1.518 -0.707 -0.232 -1.471 -0.814 -0.324 446.6 -586.9 22.8 40.8
C -1.832 -2.256 -0.220 -1.824 -2.269 -0.286 58.1 -65.3 142.1 -4.0
C -1.000 -1.723 -1.287 -0.997 -1.739 -1.423 -177.9 106.9 -355.1 23.0
H 1.175 0.695 2.436 1.223 0.712 2.458 -49.9 -184.1 -4.6 -2.8
H 0.550 -0.350 3.736 0.604 -0.374 3.715 56.6 -66.5 -161.2 4.0
H -0.616 -1.632 2.086 -0.610 -1.732 2.033 -536.5 -759.9 286.7 28.8
H 0.216 1.879 0.999 0.227 1.785 0.953 -3.8 -33.5 -20.5 2.0
H -0.673 1.182 -1.917 -0.658 1.105 -1.884 67.3 66.5 209.4 1.4
H -1.157 2.613 -0.904 -1.036 2.606 -1.009 180.0 -97.9 -14.9 12.0
H 1.439 3.049 -0.796 1.423 3.135 -0.921 13.4 87.1 -62.9 7.6
H 1.538 2.129 -2.597 1.506 2.218 -2.438 -153.0 65.5 363.5 34.3
H 1.602 0.033 -1.047 1.668 0.083 -1.127 -43.3 172.1 119.9 -1.9
H 2.460 1.128 0.114 2.455 1.080 0.113 -99.5 -7.5 5.8 0.4
H -2.272 -0.256 -0.583 -2.270 -0.145 -0.617 -521.8 377.7 -220.3 24.2
H -1.313 -3.039 0.479 -1.326 -2.900 0.433 -136.1 179.9 -109.3 15.9
H -2.877 -2.403 -0.509 -2.850 -2.536 -0.490 45.1 -41.1 38.9 3.7
H 0.009 -1.915 -1.429 0.052 -1.994 -1.424 180.4 -35.1 88.6 5.5
H -1.366 -1.685 -2.398 -1.454 -1.650 -2.398 -7.3 15.6 212.7 0.6

Sum of the work: 426.5 kJ/mol. Energy above the relaxed shape: 431.4 kJ/mol

**NC/C=C/C=C\[C@H]1CO1**

20
positions, relaxed positions, forces, work
N 1.890 -3.521 -0.069 1.939 -3.519 -0.048 233.7 -40.2 239.5 8.2
C 1.134 -2.658 0.833 1.137 -2.650 0.815 24.4 125.0 -111.0 1.5
C 1.344 -1.153 0.608 1.351 -1.184 0.593 -39.6 -197.4 22.3 2.8
C 0.378 -0.331 0.217 0.394 -0.334 0.195 -55.5 19.9 -55.8 0.1
C 0.644 1.060 -0.062 0.638 1.078 -0.047 46.8 121.4 27.5 1.2
C -0.237 2.023 -0.365 -0.277 1.998 -0.392 -223.8 -192.9 -56.6 7.7
C -1.714 1.717 -0.586 -1.715 1.757 -0.579 63.3 248.1 4.2 4.9
C -2.665 2.833 -0.289 -2.685 2.826 -0.317 -50.9 -133.4 -83.0 2.1
O -2.325 2.506 -1.681 -2.328 2.491 -1.654 17.5 -31.0 167.4 2.5
H 1.800 -3.278 -1.007 1.800 -3.259 -1.016 -42.9 65.3 -169.3 1.4
H 2.916 -3.404 0.151 2.924 -3.392 0.146 -148.6 -31.0 -40.0 -0.7
H 1.375 -2.905 1.842 1.370 -2.911 1.848 22.5 -30.3 65.3 0.2
H 0.106 -2.881 0.667 0.084 -2.889 0.657 -92.1 -11.6 7.0 1.0
H 2.348 -0.829 0.735 2.360 -0.810 0.745 67.1 50.5 10.6 0.9
H -0.633 -0.719 0.026 -0.608 -0.720 0.045 51.3 12.5 25.7 0.9
H 1.658 1.438 0.059 1.665 1.404 0.067 6.1 -49.0 4.4 0.9
H 0.019 3.026 -0.569 0.038 3.021 -0.557 45.9 85.3 -5.2 0.2
H -2.049 0.702 -0.497 -2.071 0.739 -0.499 -20.0 -19.9 -11.1 -0.1
H -2.339 3.792 0.090 -2.321 3.787 0.026 32.2 -4.6 -15.8 0.8
H -3.701 2.571 -0.006 -3.696 2.567 -0.029 62.9 13.1 -26.3 0.4

Sum of the work: 36.9 kJ/mol. Energy above the relaxed shape: 37.6 kJ/mol